## Bond lengths and angles, computed (isolated molecules, atoms numbered as in the SMILES, hydrogens last)

### CP(C)N(C(=O)Nc1conn1)[C@]12CCC[C@H]1CC[C@@H]2N

bond,length (Å)
C1-P2,1.832
P2-C3,1.831
P2-N4,1.728
N4-C5,1.406
C5=O6,1.219
C5-N7,1.363
N7-C8,1.378
C8:C9,1.357
C9:O10,1.343
O10:N11,1.401
N11:N12,1.263
N4-C13,1.478
C13-C14,1.538
C14-C15,1.526
C15-C16,1.542
C16-C17,1.538
C17-C18,1.530
C18-C19,1.526
C19-C20,1.535
C20-N21,1.466
N12:C8,1.373
C17-C13,1.554
C20-C13,1.565
C1-H22,1.090
C1-H23,1.090
C1-H24,1.090
C3-H25,1.089
C3-H26,1.089
C3-H27,1.091
N7-H28,1.025
C9-H29,1.071
C14-H30,1.090
C14-H31,1.092
C15-H32,1.089
C15-H33,1.089
C16-H34,1.088
C16-H35,1.091
C17-H36,1.089
C18-H37,1.089
C18-H38,1.092
C19-H39,1.090
C19-H40,1.093
C20-H41,1.094
N21-H42,1.014
N21-H43,1.013

angle,value (degrees)
C1-P2-C3,98.5
C1-P2-N4,101.5
C3-P2-N4,103.9
P2-N4-C5,117.8
P2-N4-C13,120.5
C5-N4-C13,120.5
N4-C5-O6,123.4
N4-C5-N7,113.9
O6-C5-N7,122.7
C5-N7-C8,122.3
N7-C8-C9,133.0
N7-C8-N12,119.8
C9-C8-N12,107.2
C8-C9-O10,107.3

### CP(C)N(C(=O)Nc1conn1)[C@]12CCC[C@@H]1CC[C@H]2N

bond,length (Å)
C1-P2,1.830
P2-C3,1.829
P2-N4,1.753
N4-C5,1.386
C5=O6,1.222
C5-N7,1.378
N7-C8,1.380
C8:C9,1.356
C9:O10,1.345
O10:N11,1.395
N11:N12,1.265
N4-C13,1.495
C13-C14,1.541
C14-C15,1.547
C15-C16,1.553
C16-C17,1.525
C17-C18,1.518
C18-C19,1.553
C19-C20,1.553
C20-N21,1.463
N12:C8,1.372
C17-C13,1.537
C20-C13,1.557
C1-H22,1.091
C1-H23,1.086
C1-H24,1.090
C3-H25,1.091
C3-H26,1.086
C3-H27,1.090
N7-H28,1.002
C9-H29,1.070
C14-H30,1.091
C14-H31,1.089
C15-H32,1.091
C15-H33,1.088
C16-H34,1.085
C16-H35,1.090
C17-H36,1.094
C18-H37,1.089
C18-H38,1.088
C19-H39,1.090
C19-H40,1.089
C20-H41,1.090
N21-H42,1.012
N21-H43,1.013

angle,value (degrees)
C1-P2-C3,100.6
C1-P2-N4,103.7
C3-P2-N4,103.3
P2-N4-C5,118.9
P2-N4-C13,121.8
C5-N4-C13,119.2
N4-C5-O6,123.8
N4-C5-N7,117.2
O6-C5-N7,119.0
C5-N7-C8,122.0
N7-C8-C9,134.0
N7-C8-N12,118.7
C9-C8-N12,107.3
C8-C9-O10,107.1

### CP(C)N(C(=O)c1ccccc1)c1ccccc1

bond,length (Å)
C1-P2,1.826
P2-C3,1.830
P2-N4,1.756
N4-C5,1.388
C5=O6,1.219
C5-C7,1.498
C7:C8,1.394
C8:C9,1.389
C9:C10,1.391
C10:C11,1.391
C11:C12,1.389
N4-C13,1.430
C13:C14,1.393
C14:C15,1.390
C15:C16,1.390
C16:C17,1.392
C17:C18,1.389
C12:C7,1.394
C18:C13,1.393
C1-H19,1.086
C1-H20,1.091
C1-H21,1.089
C3-H22,1.091
C3-H23,1.086
C3-H24,1.090
C8-H25,1.081
C9-H26,1.081
C10-H27,1.081
C11-H28,1.081
C12-H29,1.081
C14-H30,1.081
C15-H31,1.081
C16-H32,1.080
C17-H33,1.081
C18-H34,1.081

angle,value (degrees)
C1-P2-C3,100.6
C1-P2-N4,102.1
C3-P2-N4,102.6
P2-N4-C5,123.3
P2-N4-C13,115.3
C5-N4-C13,120.3
N4-C5-O6,122.0
N4-C5-C7,118.2
O6-C5-C7,119.8
C5-C7-C8,122.6
C5-C7-C12,117.5
C8-C7-C12,119.8
C7-C8-C9,120.0
C8-C9-C10,120.1

### CP(C)N([C@]12CCCCC[C@H]1CCCC2)S(=O)(=O)[C@H]1CS1

bond,length (Å)
C1-P2,1.823
P2-C3,1.833
P2-N4,1.768
N4-C5,1.543
C5-C6,1.543
C6-C7,1.534
C7-C8,1.528
C8-C9,1.525
C9-C10,1.528
C10-C11,1.543
C11-C12,1.529
C12-C13,1.521
C13-C14,1.520
C14-C15,1.527
N4-S16,1.650
S16=O17,1.432
S16=O18,1.429
S16-C19,1.783
C19-C20,1.484
C20-S21,1.812
C11-C5,1.551
S21-C19,1.788
C15-C5,1.540
C1-H22,1.092
C1-H23,1.086
C1-H24,1.089
C3-H25,1.092
C3-H26,1.085
C3-H27,1.090
C6-H28,1.093
C6-H29,1.085
C7-H30,1.091
C7-H31,1.093
C8-H32,1.092
C8-H33,1.094
C9-H34,1.092
C9-H35,1.094
C10-H36,1.092
C10-H37,1.092
C11-H38,1.087
C12-H39,1.092
C12-H40,1.094
C13-H41,1.094
C13-H42,1.091
C14-H43,1.090
C14-H44,1.092
C15-H45,1.092
C15-H46,1.089
C19-H47,1.080
C20-H48,1.080
C20-H49,1.080

angle,value (degrees)
C1-P2-C3,100.9
C1-P2-N4,105.1
C3-P2-N4,106.2
P2-N4-C5,117.9
P2-N4-S16,120.3
C5-N4-S16,119.0
N4-C5-C6,109.3
N4-C5-C11,109.4
N4-C5-C15,110.5
C6-C5-C11,110.7
C6-C5-C15,109.1
C11-C5-C15,107.8
C5-C6-C7,116.8
C6-C7-C8,113.0

### CP(C)N([C@]12CCCCC[C@H]1CCCC2)S(=O)(=O)[C@@H]1CS1

bond,length (Å)
C1-P2,1.829
P2-C3,1.831
P2-N4,1.761
N4-C5,1.538
C5-C6,1.548
C6-C7,1.531
C7-C8,1.529
C8-C9,1.529
C9-C10,1.532
C10-C11,1.537
C11-C12,1.535
C12-C13,1.521
C13-C14,1.521
C14-C15,1.522
N4-S16,1.654
S16=O17,1.427
S16=O18,1.429
S16-C19,1.782
C19-C20,1.480
C20-S21,1.809
C11-C5,1.550
S21-C19,1.794
C15-C5,1.540
C1-H22,1.091
C1-H23,1.088
C1-H24,1.090
C3-H25,1.090
C3-H26,1.085
C3-H27,1.092
C6-H28,1.089
C6-H29,1.094
C7-H30,1.091
C7-H31,1.089
C8-H32,1.092
C8-H33,1.092
C9-H34,1.091
C9-H35,1.092
C10-H36,1.093
C10-H37,1.092
C11-H38,1.086
C12-H39,1.093
C12-H40,1.092
C13-H41,1.091
C13-H42,1.093
C14-H43,1.093
C14-H44,1.091
C15-H45,1.088
C15-H46,1.090
C19-H47,1.082
C20-H48,1.081
C20-H49,1.081

angle,value (degrees)
C1-P2-C3,100.5
C1-P2-N4,103.5
C3-P2-N4,107.0
P2-N4-C5,117.7
P2-N4-S16,120.6
C5-N4-S16,120.0
N4-C5-C6,105.7
N4-C5-C11,109.5
N4-C5-C15,110.0
C6-C5-C11,115.9
C6-C5-C15,108.1
C11-C5-C15,107.6
C5-C6-C7,118.3
C6-C7-C8,114.9

### CP(C)N([C@]12CCCCC[C@@H]1CCCC2)S(=O)(=O)[C@H]1CS1

bond,length (Å)
C1-P2,1.832
P2-C3,1.828
P2-N4,1.763
N4-C5,1.537
C5-C6,1.538
C6-C7,1.536
C7-C8,1.530
C8-C9,1.525
C9-C10,1.526
C10-C11,1.542
C11-C12,1.529
C12-C13,1.526
C13-C14,1.525
C14-C15,1.528
N4-S16,1.652
S16=O17,1.431
S16=O18,1.425
S16-C19,1.783
C19-C20,1.486
C20-S21,1.806
C11-C5,1.554
S21-C19,1.788
C15-C5,1.540
C1-H22,1.092
C1-H23,1.090
C1-H24,1.087
C3-H25,1.092
C3-H26,1.089
C3-H27,1.084
C6-H28,1.088
C6-H29,1.094
C7-H30,1.093
C7-H31,1.091
C8-H32,1.092
C8-H33,1.095
C9-H34,1.092
C9-H35,1.095
C10-H36,1.087
C10-H37,1.092
C11-H38,1.095
C12-H39,1.092
C12-H40,1.091
C13-H41,1.095
C13-H42,1.091
C14-H43,1.089
C14-H44,1.091
C15-H45,1.093
C15-H46,1.087
C19-H47,1.083
C20-H48,1.081
C20-H49,1.080

angle,value (degrees)
C1-P2-C3,100.9
C1-P2-N4,105.5
C3-P2-N4,105.9
P2-N4-C5,116.8
P2-N4-S16,119.9
C5-N4-S16,122.1
N4-C5-C6,108.3
N4-C5-C11,113.2
N4-C5-C15,110.3
C6-C5-C11,109.6
C6-C5-C15,111.0
C11-C5-C15,104.5
C5-C6-C7,117.1
C6-C7-C8,114.7